**Computed reaction energies (gas phase, 298.15 K, ±3 kJ/mol)**

| reaction | type | ΔH (kJ/mol) | ΔG (kJ/mol) |
| --- | --- | --- | --- |
| NCc1ncncc1Cl + Cl (hydrogen chloride) = NCc1ccncn1 + ClCl (chlorine) | reverse of the chlorination of the aromatic ring | 116.8 | 115.3 |
| NC(Cl)c1ccncn1 + Cl (hydrogen chloride) = NCc1ccncn1 + ClCl (chlorine) | reverse of the chlorination of a saturated carbon | 141.2 | 137.7 |